## Geometry, calculated (isolated molecules, Å, at the energy minimum)

18
C7H10O
H 0.1449 0.0576 -2.0046
C -0.5085 2.4047 -0.0555
H -0.8266 -1.7366 -0.6909
H 1.9705 -1.4402 0.5132
H -1.7750 1.1452 -1.1367
C 0.1676 0.1581 -0.9219
O -1.5280 0.3946 0.7375
H 1.6067 -2.2861 -0.9896
H 0.1644 -0.2440 1.7624
C 1.2009 -1.9993 -0.0204
H -1.2064 -1.3754 1.6845
C -0.0521 -1.1598 -0.1804
H 0.2320 4.4830 0.4654
C -0.6344 -0.6404 1.1226
H 1.1304 0.5834 -0.6380
C -0.1100 3.5092 0.2172
H 0.9968 -2.9123 0.5383
C -0.9731 1.0583 -0.4033
SMILES: C#C[C@H]1C[C@@H](C)CO1

30
C9H13N5O2S
S -0.0481 2.5875 0.6910
C -0.0749 0.1473 -0.4524
H -1.1723 -1.0912 4.1568
C 0.3988 -1.3143 -2.3766
H 0.9757 0.9968 3.4822
C -0.4537 0.2606 2.0010
C 0.3086 0.8400 0.8117
H -1.5298 0.3808 1.8380
N 0.9136 3.0742 -0.5458
O -1.4137 2.7191 0.2872
H -0.3060 -3.1865 -5.4681
O 0.4412 3.2198 1.8754
N 1.1133 -2.6758 -4.0828
N 1.3823 -2.0041 -2.9664
C -0.1222 -2.6305 -4.5605
N -0.8732 -1.2323 -2.8122
N -0.0516 -1.1283 2.3050
H -2.1343 -1.8680 -4.3081
H 0.3848 3.3046 -1.3734
C -1.1250 -1.9022 -3.9182
C -0.1858 -0.8470 3.7561
C 0.7794 -0.5991 -1.1571
H 1.5391 3.8095 -0.2517
H -0.6632 -1.8449 1.9366
C -0.0536 0.6518 3.4359
H 1.8116 -0.7146 -0.8560
H 1.3798 0.7612 0.9991
H -1.1049 0.2427 -0.7760
H -0.6978 1.3512 3.9568
H 0.5822 -1.3081 4.3727
SMILES: NS(=O)(=O)[C@H](/C=C/c1nccnn1)[C@@H]1CCN1